Geometry (computed, isolated molecules, Å, at the energy minimum)

**O=C(/C=C/Cc1ccccc1)COC(F)(F)F, C12H11F3O2**

Rotational constants (GHz): 0.591, 0.269, 0.206

28
C12H11F3O2
O -1.9011 0.4951 3.2155
H 2.9425 0.4376 0.1222
F -2.0634 -4.1759 1.5493
H -3.1247 -1.3124 1.5646
H 0.7009 3.3352 0.4492
H -0.3109 -0.0971 0.3744
C -2.1135 -1.4565 1.9475
H 0.1304 1.3871 -3.8256
H 3.3217 -0.7931 -1.9838
C 2.5405 -0.0481 -1.9295
C 0.0545 1.6383 1.5265
C 0.5368 1.8661 -1.7757
F -0.9904 -3.8595 -0.2934
C 1.7497 0.2145 -3.0426
H -2.1569 -2.0113 2.8818
O -1.3182 -2.1568 0.9849
H 1.9851 2.4345 1.2080
C 2.3271 0.6464 -0.7436
C -1.8401 -3.3118 0.5538
C 1.0561 2.3196 0.6428
F -3.0096 -3.1404 -0.0731
C -1.5127 -0.0897 2.2251
H 1.9134 -0.3251 -3.9643
H -0.2061 2.1424 2.4514
H -0.2474 2.6102 -1.7162
C 0.7475 1.1755 -2.9639
C 1.3234 1.6093 -0.6539
C -0.5347 0.4657 1.2684

**O=C(/C=C/Cl)CC(F)F, C5H5ClF2O**

Rotational constants (GHz): 4.695, 0.437, 0.424

14
C5H5ClF2O
C 0.0700 0.4332 -0.0502
C -1.6908 2.0272 -0.5736
H 0.1896 -0.9469 1.5601
F 2.0117 -2.5538 0.8743
H 2.5163 -0.6671 0.4700
H -0.9457 2.7385 -0.8978
F 1.8960 -1.6754 -1.1232
C -1.3603 0.8192 -0.1175
C 1.7616 -1.3997 0.1988
H -0.3415 -1.6809 0.0532
O 0.9663 1.1852 -0.3727
C 0.3520 -0.9560 0.4799
Cl -3.3095 2.5649 -0.6968
H -2.1156 0.1118 0.1957

**O=C(/C=C/Cl)COC(F)(F)F, C5H4ClF3O2**

Rotational constants (GHz): 1.751, 0.370, 0.323

15
C5H4ClF3O2
H -2.9340 0.5287 1.8553
C 0.2491 0.7003 -0.7896
H 0.8572 1.5813 -0.5841
C -2.1867 -0.2444 1.9545
H -0.0982 0.7360 -1.8206
F 2.7132 -1.7357 -0.9691
O -1.7540 1.6449 -0.0426
C -0.9630 0.7402 0.1216
C -1.1151 -0.2993 1.1615
H -0.3714 -1.0736 1.2603
O 1.0037 -0.4912 -0.5556
Cl -2.4836 -1.3806 3.1957
C 2.1444 -0.5818 -1.2558
F 3.0011 0.3993 -0.9576
F 1.9372 -0.5242 -2.5739

**O=C(/C=C\Cl)Cc1cccs1, C8H7ClOS**

Rotational constants (GHz): 1.157, 0.675, 0.519

18
C8H7ClOS
C 0.0262 1.0168 -1.1094
H -1.8815 -0.5104 3.1113
S 2.3981 0.5517 -0.2994
H -2.8008 -1.2880 1.0911
O -1.7970 -1.9496 -1.0523
C -1.7255 -1.1653 1.1226
C 0.4132 -1.4285 -0.3784
H -1.0102 0.8864 -1.3851
H 0.9563 -1.8291 0.4770
C 2.0354 2.1375 -0.8346
C -1.0792 -1.5474 -0.1562
C -1.2261 -0.7238 2.2809
C 0.7357 2.2441 -1.2350
H 0.3008 3.1590 -1.6055
C 0.7993 0.0041 -0.6128
Cl 0.4190 -0.4230 2.6608
H 0.6420 -2.0352 -1.2539
H 2.7946 2.9007 -0.8214

**O=C(/C=C/F)CB(O)O, C4H6BFO3**

Rotational constants (GHz): 4.797, 0.644, 0.585

15
C4H6BFO3
O 1.4162 -0.4232 2.8553
C -0.6868 0.0737 -2.8519
C -0.3126 -0.5711 -1.7505
B 0.6496 0.2216 1.9341
H -1.0649 1.0848 -2.8721
O 0.4341 1.5528 2.0370
C -0.4078 0.1127 -0.4437
H 1.7343 0.1805 3.5304
H -0.9062 -1.0951 1.1887
C 0.0121 -0.6591 0.7760
F -0.6207 -0.4974 -4.0498
H -0.1218 1.8487 1.3006
H 0.0563 -1.5843 -1.8066
O -0.8283 1.2593 -0.3605
H 0.6465 -1.5039 0.5129

**O=C(/C=C\F)CB(O)O, C4H6BFO3**

Rotational constants (GHz): 2.787, 0.942, 0.707

15
C4H6BFO3
C 1.4632 1.4281 0.0947
C 0.0803 0.9118 0.0060
H 3.5822 1.2086 0.1400
H 1.5458 2.5018 0.1808
B -1.6990 -1.0246 -0.0458
C 2.6077 0.7481 0.0728
H 0.3168 -0.9644 -0.9424
C -0.1795 -0.5684 -0.0511
O -1.9262 -2.3682 -0.0228
H -2.8662 -2.5613 -0.0180
F 2.6862 -0.5771 -0.0377
O -2.7425 -0.1642 -0.0637
H 0.3566 -1.0506 0.7699
O -0.8228 1.7373 -0.0155
H -2.4025 0.7431 -0.0673